Calculated tautomeric equilibria (isolated molecules, 298.15 K, ±0.3 kcal/mol)

tautomer A: tautomer B, ΔH (A to B) (kcal/mol), ΔG (A to B) (kcal/mol), B at equilibrium (%)
OC=C(O)C(O)C(F)F: O=CC(O)C(O)C(F)F, -6.7, -6.4, >99
O=C(CO)C(O)C(F)F: O=CC(O)C(O)C(F)F, 1.8, 2.2, 2
O=C(C(F)F)C(O)CO: O=CC(O)C(O)C(F)F, -3.0, -2.7, >99
OCC(O)C(O)=C(F)F: O=CC(O)C(O)C(F)F, -17.8, -17.8, >99
C=CC(O)C(=C)O: C=CC(O)C(C)=O, -13.3, -13.5, >99
C=C(O)C(=O)CC: C=CC(O)C(C)=O, 8.1, 7.8, <1
CC=C(O)C(C)=O: C=CC(O)C(C)=O, 11.1, 11.4, <1
CCC(=O)C(C)=O: C=CC(O)C(C)=O, 12.6, 13.5, <1
C=C(O)OC(O)Cl: CC(=O)OC(O)Cl, -26.6, -26.5, >99
OC1=C(C(F)F)CO1: O=C1OCC1C(F)F, -30.1, -29.3, >99
N#CCC=C(N)O: N#CCCC(N)=O, -23.7, -24.7, >99
N#CCCC(=N)O: N#CCCC(N)=O, -12.8, -13.7, >99
CCC(O)=C1CCCS1: CCC(=O)C1CCCS1, -9.6, -9.3, >99
CC=C(O)C1CCCS1: CCC(=O)C1CCCS1, -9.4, -9.6, >99
CCCC(C)=O: C=C(O)CCC, 11.8, 12.3, <1
CCC=C(C)O: C=C(O)CCC, 0.9, 1.2, 12
C=CCC=NC=CO: C=CCC=NCC=O, 0.3, -0.6, 74